Calculated reaction enthalpies from bond strengths (gas phase, 298.15 K, bond dissociation enthalpies in kcal/mol, machine-learned potential, ±0.5 kcal/mol)

CCCC=NCN(C)C + methane (C) -> CCN(C)C + CCCC=N; broken C-N in CCCC=NCN(C)C 68.7, C-H in methane (C) 104.7; formed C-C in CCN(C)C 81.2, N-H in CCCC=N 89.7; ΔH 173.4 - 170.9 = 2.5 kcal/mol

CCc1cccc([N+](=O)[O-])n1 + hydrogen sulfide (S) -> CCc1cc(S)cc([N+](=O)[O-])n1 + hydrogen ([H][H]); broken C-H in CCc1cccc([N+](=O)[O-])n1 112.9, S-H in hydrogen sulfide (S) 90.9; formed C-S in CCc1cc(S)cc([N+](=O)[O-])n1 88.5, H-H in hydrogen ([H][H]) 104.1; ΔH 203.8 - 192.6 = 11.2 kcal/mol